**Calculated proton affinities (isolated molecules, 298.15 K, ±0.5 kcal/mol)**

CN(C)c1ccc(F)nc1

ion formed,atom,proton affinity (kcal/mol)
CN(C)c1ccc(F)[nH+]c1,N,222.0
C[NH+](C)c1ccc(F)nc1,N,216.5

CN(C)c1ccc(S(C)(=O)=O)cn1

ion formed,atom,proton affinity (kcal/mol)
CN(C)c1ccc(S(C)(=O)=O)c[nH+]1,N,224.3
C[NH+](C)c1ccc(S(C)(=O)=O)cn1,N,213.8
CN(C)c1ccc(S(C)(=O)=[OH+])cn1,O,205.1

CN(C)c1ccc(S(C)(=O)=O)nc1

ion formed,atom,proton affinity (kcal/mol)
CN(C)c1ccc(S(C)(=O)=O)[nH+]c1,N,225.9
CN(C)c1ccc(S(C)(=O)=[OH+])nc1,O,211.7
C[NH+](C)c1ccc(S(C)(=O)=O)nc1,N,211.0

CN(C)c1ccc([N+](=O)[O-])cn1

ion formed,atom,proton affinity (kcal/mol)
CN(C)c1ccc([N+](=O)[O-])c[nH+]1,N,219.6
C[NH+](C)c1ccc([N+](=O)[O-])cn1,N,210.3

CN(C)c1ccc([N+](=O)[O-])nc1

ion formed,atom,proton affinity (kcal/mol)
CN(C)c1ccc([N+](=O)[O-])[nH+]c1,N,220.7
C[NH+](C)c1ccc([N+](=O)[O-])nc1,N,207.3

COC(=O)c1ccc(Br)cn1

ion formed,atom,proton affinity (kcal/mol)
COC(=O)c1ccc(Br)c[nH+]1,N,220.8
COC(=[OH+])c1ccc(Br)cn1,O,209.2